Computed proton affinities (isolated molecules, 298.15 K, from a machine-learned potential, ±0.5 kcal/mol)

COC(=O)CC(N)CC#N

| ion formed | atom | proton affinity (kcal/mol) |
| --- | --- | --- |
| COC(=O)CC([NH3+])CC#N | N | 219.8 |
| COC(=O)CC(N)CC#[NH+] | N | 196.5 |

COC(=O)CC(N)CC(=O)O

| ion formed | atom | proton affinity (kcal/mol) |
| --- | --- | --- |
| COC(=O)CC([NH3+])CC(=O)O | N | 230.6 |

COC(=O)CC(N)CC(F)(F)F

| ion formed | atom | proton affinity (kcal/mol) |
| --- | --- | --- |
| COC(=O)CC([NH3+])CC(F)(F)F | N | 222.2 |

COC(=O)CC(N)CC(N)=O

| ion formed | atom | proton affinity (kcal/mol) |
| --- | --- | --- |
| COC(=O)CC([NH3+])CC(N)=O | N | 235.3 |

COC(=O)CC(N)CC1CC1

| ion formed | atom | proton affinity (kcal/mol) |
| --- | --- | --- |
| COC(=O)CC([NH3+])CC1CC1 | N | 231.8 |

COC(=O)CC(N)CC=O

| ion formed | atom | proton affinity (kcal/mol) |
| --- | --- | --- |
| COC(=O)CC([NH3+])CC=O | N | 230.0 |